## Reaction energies (calculated, gas phase, 298.15 K, ±1.8 to 5 kJ/mol)

| reaction | ΔH (kJ/mol) |
| --- | --- |
| O=C(O)CC(O)Cc1ccccc1 + chlorine (ClCl) = O=C(O)CC(O)Cc1ccc(Cl)cc1 + hydrogen chloride (Cl) | -122.5 |
| O=C(O)CC(O)Cc1ccccc1 + methane (C) = CC(O)CC(=O)O + toluene (Cc1ccccc1) | 13.2 |
| O=C(O)CC(O)Cc1ccccc1 + nitric acid (O[N+](=O)[O-]) = O=C(O)CC(O)Cc1cccc([N+](=O)[O-])c1 + water (O) | -126.7 |
| O=C(O)CC(O)Cc1ccccc1 = O=C(O)C=CCc1ccccc1 + water (O) | 49.8 |
| O=C(O)CC(O)Cc1ccccc1 = O=C(O)CC(=O)Cc1ccccc1 + hydrogen ([H][H]) | 76.9 |
| O=C(O)CC(O)Cc1ccccc1 + chlorine (ClCl) = O=C(O)CC(O)Cc1ccccc1Cl + hydrogen chloride (Cl) | -119.2 |
| O=C(O)CC(O)Cc1ccccc1 + chlorine (ClCl) = O=C(O)CC(O)C(Cl)c1ccccc1 + hydrogen chloride (Cl) | -118.9 |
| O=C(O)CC(O)Cc1ccccc1 + methane (C) = ethylbenzene (CCc1ccccc1) + O=C(O)CCO | 31.5 |
| CCC1CCC(N(C)C)C1=O + hydroxylamine (NO) = CCC1CCC(N(C)C)C1=NO + water (O) | -46.1 |
| CCC1CCC(N(C)C)C1=O + hydrogen cyanide (C#N) = CCC1CCC(N(C)C)C1(O)C#N | -60.2 |
| CCC1CCC(N(C)C)C1=O + chlorine (ClCl) = CCC1CC(Cl)C(N(C)C)C1=O + hydrogen chloride (Cl) | -125.9 |
| CCC1CCC(N(C)C)C1=O + methane (C) = ethane (CC) + CC1CCC(N(C)C)C1=O | 11.0 |
| CCC1CCC(N(C)C)C1=O + hydrogen ([H][H]) = CCC1CCC(N(C)C)C1O | -69.5 |
| CCC1CCC(N(C)C)C1=O + water (O) = CCC1CCC(N(C)C)C1(O)O | -28.9 |
| CCC1CCC(N(C)C)C1=O + chlorine (ClCl) = CN(C)C1CCC(CCCl)C1=O + hydrogen chloride (Cl) | -121.7 |
| CCC1CCC(N(C)C)C1=O + methanol (CO) = CCC1CCC(N(C)C)C1(O)OC | -43.3 |
| COc1ccc2c(C(C)=O)c[nH]c2c1 + methane (C) = acetaldehyde (CC=O) + COc1ccc2c(C)c[nH]c2c1 | 54.4 |
| COc1ccc2c(C(C)=O)c[nH]c2c1 + chlorine (ClCl) = COc1cc(Cl)c2c(C(C)=O)c[nH]c2c1 + hydrogen chloride (Cl) | -99.0 |
| COc1ccc2c(C(C)=O)c[nH]c2c1 + hydroxylamine (NO) = COc1ccc2c(C(C)=NO)c[nH]c2c1 + water (O) | -38.3 |
| COc1ccc2c(C(C)=O)c[nH]c2c1 + chlorine (ClCl) = COc1ccc2c(C(=O)CCl)c[nH]c2c1 + hydrogen chloride (Cl) | -104.6 |
| COc1ccc2c(C(C)=O)c[nH]c2c1 + hydrogen ([H][H]) = COc1ccc2c(C(C)O)c[nH]c2c1 | -40.1 |
| COc1ccc2c(C(C)=O)c[nH]c2c1 + methylamine (CN) = CN=C(C)c1c[nH]c2cc(OC)ccc12 + water (O) | 4.2 |
| COc1ccc2c(C(C)=O)c[nH]c2c1 + nitric acid (O[N+](=O)[O-]) = COc1cc([N+](=O)[O-])c2c(C(C)=O)c[nH]c2c1 + water (O) | -99.1 |
| COc1ccc2c(C(C)=O)c[nH]c2c1 + methanol (CO) = COc1ccc2c(C(C)(O)OC)c[nH]c2c1 | -23.9 |
| NC(=O)CC=CC(=O)CF + hydrogen chloride (Cl) = NC(=O)CC(Cl)CC(=O)CF | -57.3 |
| NC(=O)CC=CC(=O)CF + chlorine (ClCl) = NC(=O)CC=CC(=O)C(F)Cl + hydrogen chloride (Cl) | -117.3 |
| NC(=O)CC=CC(=O)CF + water (O) = ammonia (N) + O=C(O)CC=CC(=O)CF | 11.2 |
| NC(=O)CC=CC(=O)CF + hydrogen cyanide (C#N) = N#CC(O)(C=CCC(N)=O)CF | -32.1 |
| NC(=O)CC=CC(=O)CF + hydrogen bromide (Br) = NC(=O)CCC(Br)C(=O)CF | -59.0 |
| NC(=O)CC=CC(=O)CF + hydrogen ([H][H]) = NC(=O)CC=CC(O)CF | -62.7 |
| NC(=O)CC=CC(=O)CF + water (O) = NC(=O)CC=CC(O)(O)CF | -22.6 |
| NC(=O)CC=CC(=O)CF + bromine (BrBr) = NC(=O)CC(Br)C(Br)C(=O)CF | -102.7 |
| CCc1ccc(C(F)F)o1 + chlorine (ClCl) = CCc1oc(C(F)F)cc1Cl + hydrogen chloride (Cl) | -110.2 |
| CCc1ccc(C(F)F)o1 + chlorine (ClCl) = CCc1cc(Cl)c(C(F)F)o1 + hydrogen chloride (Cl) | -108.3 |
| CCc1ccc(C(F)F)o1 + nitric acid (O[N+](=O)[O-]) = CCc1oc(C(F)F)cc1[N+](=O)[O-] + water (O) | -114.0 |
| CCc1ccc(C(F)F)o1 + chlorine (ClCl) = CCc1ccc(C(F)(F)Cl)o1 + hydrogen chloride (Cl) | -120.8 |
| CCc1ccc(C(F)F)o1 + methane (C) = CCc1ccc(C)o1 + FCF | 12.0 |
| CCc1ccc(C(F)F)o1 + nitric acid (O[N+](=O)[O-]) = CCc1cc([N+](=O)[O-])c(C(F)F)o1 + water (O) | -107.5 |
| CCc1ccc(C(F)F)o1 + chlorine (ClCl) = FC(F)c1ccc(CCCl)o1 + hydrogen chloride (Cl) | -116.6 |
| CC(=O)NC1(NC(=O)c2ncnc3ccccc23)CCC1 + water (O) = CC(=O)NC1(N)CCC1 + O=C(O)c1ncnc2ccccc12 | 32.6 |
| CC(=O)NC1(NC(=O)c2ncnc3ccccc23)CCC1 + nitric acid (O[N+](=O)[O-]) = CC(=O)NC1(NC(=O)c2ncnc3ccc([N+](=O)[O-])cc23)CCC1 + water (O) | -120.8 |
| CC(=O)NC1(NC(=O)c2ncnc3ccccc23)CCC1 + chlorine (ClCl) = CC(=O)NC1(NC(=O)c2ncnc3ccccc23)CCC1Cl + hydrogen chloride (Cl) | -128.6 |
| CC(=O)NC1(NC(=O)c2ncnc3ccccc23)CCC1 + methane (C) = ethane (CC) + O=CNC1(NC(=O)c2ncnc3ccccc23)CCC1 | 38.3 |
| CC(=O)NC1(NC(=O)c2ncnc3ccccc23)CCC1 + chlorine (ClCl) = O=C(CCl)NC1(NC(=O)c2ncnc3ccccc23)CCC1 + hydrogen chloride (Cl) | -110.8 |
| CC(=O)NC1(NC(=O)c2ncnc3ccccc23)CCC1 + hydrogen ([H][H]) = CCC(C)(NC(C)=O)NC(=O)c1ncnc2ccccc12 | -138.3 |
| CC(=O)NC1(NC(=O)c2ncnc3ccccc23)CCC1 + water (O) = acetic acid (CC(=O)O) + NC1(NC(=O)c2ncnc3ccccc23)CCC1 | 16.0 |
| CCC(Br)C=O + water (O) = CCC(Br)C(O)O | -37.1 |
| CCC(Br)C=O + methanol (CO) = CCC(Br)C(O)OC | -58.3 |
| CCC(Br)C=O + hydrogen cyanide (C#N) = CCC(Br)C(O)C#N | -59.8 |
| CCC(Br)C=O + chlorine (ClCl) = CCC(Cl)(Br)C=O + hydrogen chloride (Cl) | -113.2 |
| CCC(Br)C=O + ammonia (N) = CCC(N)C=O + hydrogen bromide (Br) | 13.9 |
| CCC(Br)C=O + chlorine (ClCl) = CC(Cl)C(Br)C=O + hydrogen chloride (Cl) | -119.3 |
| CCC(Br)C=O + hydrogen ([H][H]) = CCC(Br)CO | -85.4 |
| CCC(Br)C=O + methane (C) = formaldehyde (C=O) + CCC(C)Br | 32.5 |
| CC(=O)OC(=O)CO + methane (C) = acetic anhydride (CC(=O)OC(C)=O) + methanol (CO) | 20.2 |
| CC(=O)OC(=O)CO + water (O) = acetic acid (CC(=O)O) + O=C(O)CO | -45.5 |
| CC(=O)OC(=O)CO + chlorine (ClCl) = O=C(CO)OC(=O)CCl + hydrogen chloride (Cl) | -95.4 |
| CC(=O)OC(=O)CO = CC(=O)OC(=O)C=O + hydrogen ([H][H]) | 102.8 |
| CC(=O)OC(=O)CO + chlorine (ClCl) = CC(=O)OC(=O)C(O)Cl + hydrogen chloride (Cl) | -123.9 |